**Conformers of C=C(C)C(=C=O)Cc1ccc(N)cc1, calculated (isolated molecules, atoms numbered as in the SMILES, hydrogens last, machine-learned potential, ±0.1 kcal/mol)**

conformer: shape | ΔE (kcal/mol)
1: C1-C2-C4-C5 -179°; C2-C4-C7-C8 180°; C4-C7-C8-C9 93°; C10-C11-N12-H24 27° | 0.00
2: C1-C2-C4-C5 -180°; C2-C4-C7-C8 -68°; C4-C7-C8-C9 -40°; C10-C11-N12-H24 155° | 0.48